Fish cut from magnesium oxide, Mg19O19, heated, 1.5 ps at each temperature, computed

temperature (K)  bonds left from before heating  pieces  outcome
300              97%                             1       holds its shape
700              96%                             1       holds its shape
1100             85%                             1       bends but holds
1600             79%                             1       rearranges
2200             81%                             1       rearranges

* * *

Snake cut from copper chloride, Cu10Cl10

Root-mean-square spreads of the atoms along three axes (Å): as cut 6.1 × 1.9 × 1.0, relaxed 2.5 × 1.6 × 1.5

Energy released: 12.0 eV, ±2%

* * *

Snowman cut from silicon carbide, C15H34Si16, heated, 1.5 ps at each temperature

temperature (K),bonds left from before heating,pieces,outcome
300,100%,1,holds its shape
700,100%,1,holds its shape
1100,100%,1,holds its shape
1600,100%,1,holds its shape
2200,100%,1,holds its shape

* * *

Tree cut from silicon carbide, C5H14Si4, heated, 1.5 ps at each temperature

temperature (K),bonds left from before heating,pieces,outcome
300,100%,1,holds its shape
700,100%,1,holds its shape
1100,100%,1,holds its shape
1600,100%,1,holds its shape
2200,100%,1,holds its shape

* * *

Windmill cut from lithium fluoride, Li19F19, heated, 1.5 ps at each temperature

{"temperature (K)": "300", "bonds left from before heating": "89%", "pieces": "1", "outcome": "bends but holds"}
{"temperature (K)": "700", "bonds left from before heating": "77%", "pieces": "1", "outcome": "rearranges"}
{"temperature (K)": "1100", "bonds left from before heating": "68%", "pieces": "1", "outcome": "loses its order"}
{"temperature (K)": "1600", "bonds left from before heating": "38%", "pieces": "1", "outcome": "loses its order"}
{"temperature (K)": "2200", "bonds left from before heating": "24%", "pieces": "1", "outcome": "loses its order"}

* * *

Windmill cut from potassium bromide, K19Br19, heated, 1.5 ps at each temperature

| temperature (K) | bonds left from before heating | pieces | outcome |
| --- | --- | --- | --- |
| 300 | 100% | 1 | bends but holds |
| 700 | 89% | 1 | bends but holds |
| 1100 | 85% | 1 | rearranges |
| 1600 | 67% | 1 | loses its order and draws into a ball |
| 2200 | 53% | 1 | loses its order |

Relaxed (Å):
K (-5.95, 2.38, 2.50); K (-6.70, 3.53, -2.02); Br (-6.66, 4.91, 0.69); K (-4.71, -2.09, 5.96); Br (-3.57, -1.15, -12.20); K (-3.70, -0.55, -9.10); Br (-3.58, 0.08, -5.97); K (-3.62, 0.61, -2.97); Br (-5.14, 1.33, -0.39); K (-2.39, 0.56, 1.11); Br (-4.53, -0.40, 3.41); K (-2.43, 1.71, -12.57); Br (-2.77, 2.49, -9.57); K (-3.17, 3.17, -6.57); Br (-3.82, 3.85, -3.37); K (-3.58, 4.52, 0.01); Br (-3.00, 3.40, 2.98); K (-2.06, 1.00, 5.01); Br (-2.79, -0.52, 7.58); K (-0.58, -1.96, -11.73); Br (-0.83, -1.67, -8.66); K (-0.28, -0.43, -5.80); Br (-0.75, 0.58, -1.77); K (1.66, 1.93, 0.04); Br (0.26, 0.95, 2.78); Br (0.52, 0.89, -12.28); K (0.40, 1.31, -9.13); Br (-0.09, 2.90, -6.12); K (-0.51, 3.52, -3.06); Br (-0.43, 4.75, -0.15); K (0.09, 4.11, 2.89); Br (2.69, 3.53, -2.57); Br (2.58, 0.07, -7.07); K (3.02, 2.61, -5.51); K (2.50, 6.03, -0.62); Br (3.12, 4.17, 1.98); Br (4.30, 8.26, 0.49); K (5.22, 6.32, 2.52)